**Reaction energies (calculated, gas phase, 298.15 K, from a machine-learned potential, ±3 kJ/mol)**

| reaction | ΔH (kJ/mol) |
| --- | --- |
| OCCc1csc(S)n1 + O[N+](=O)[O-] (nitric acid) ⇌ O=[N+]([O-])c1sc(S)nc1CCO + O (water) | -101 |
| OCCc1cscn1 + ClCl (chlorine) ⇌ OCCc1csc(Cl)n1 + Cl (hydrogen chloride) | -111 |
| OCCc1nc(O)ns1 + C (methane) ⇌ CCc1nc(O)ns1 + CO (methanol) | 32 |
| OCCc1nc[nH]n1 ⇌ C=Cc1nc[nH]n1 + O (water) | 39 |
| OCCc1nccnn1 + ClCl (chlorine) ⇌ OC(Cl)Cc1nccnn1 + Cl (hydrogen chloride) | -144 |
| OCCc1nccs1 + O[N+](=O)[O-] (nitric acid) ⇌ O=[N+]([O-])c1csc(CCO)n1 + O (water) | -109 |
| OCCc1ncn[nH]1 + C (methane) ⇌ CCc1ncn[nH]1 + CO (methanol) | 36 |
| OCCc1ncncn1 + ClCl (chlorine) ⇌ OC(Cl)Cc1ncncn1 + Cl (hydrogen chloride) | -143 |
| OCCc1ncsn1 + ClCl (chlorine) ⇌ OC(Cl)Cc1ncsn1 + Cl (hydrogen chloride) | -145 |
| OCCc1nnn[nH]1 + C (methane) ⇌ CCO (ethanol) + Cc1nnn[nH]1 | 22 |
| OCCc1nscc1F ⇌ C=Cc1nscc1F + O (water) | 39 |